Deprotonation enthalpies of CC(C)(C)C(=O)O (computed, isolated molecules, 298.15 K, machine-learned potential, ±1.8 kJ/mol)

ion formed: atom | deprotonation enthalpy (kJ/mol)
CC(C)(C)C(=O)[O-]: O | 1442